Calculated tautomeric equilibria (isolated molecules, 298.15 K, machine-learned potential, ±1.9 kJ/mol):

tautomer A                   tautomer B                   ΔH (A to B) (kJ/mol)  ΔG (A to B) (kJ/mol)
C=C(O)Oc1cccc(C=CCF)c1       CC(=O)Oc1cccc(C=CCF)c1       -102                  -104
CC(O)=NC1C=C(c2ccc(C)cc2)C1  CC(=O)NC1C=C(c2ccc(C)cc2)C1  -55                   -57
C=C(O)NC1C=C(c2ccc(C)cc2)C1  CC(=O)NC1C=C(c2ccc(C)cc2)C1  -99                   -103
C=C(O)OCOC(O)C=N             CC(=O)OCOC(=O)CN             -192                  -201
CC(=O)OCOC(O)=CN             CC(=O)OCOC(=O)CN             -99                   -104
CC(=O)OCOC(O)C=N             CC(=O)OCOC(=O)CN             -85                   -87
C=C(O)OCOC(=O)CN             CC(=O)OCOC(=O)CN             -105                  -111